Enthalpies of homolysis of C#CC1COC(OS(=O)(=O)O)C1, calculated (isolated molecules, 298.15 K, from a machine-learned potential, ±2 kJ/mol)

bond,radicals formed,enthalpy of homolysis (kJ/mol)
C-H,[C]#CC1COC(OS(=O)(=O)O)C1 + [H],560.8
C-C,[C]#C + O=S(=O)(O)OC1C[CH]CO1,512.6
O-H,C#CC1COC(OS([O])(=O)=O)C1 + [H],467.5
C-H,C#CC1[CH]C(OS(=O)(=O)O)OC1 + [H],427.3
C-H,C#CC1CO[C](OS(=O)(=O)O)C1 + [H],418.9
C-H,C#CC1[CH]OC(OS(=O)(=O)O)C1 + [H],409.2
C-O,C#CC1C[CH]OC1 + [O]S(=O)(=O)O,397.6
O-S,C#CC1COC(O[S](=O)=O)C1 + [OH],397.2
C-H,C#C[C]1COC(OS(=O)(=O)O)C1 + [H],365.3
O-S,C#CC1COC([O])C1 + O=[S](=O)O,359.7